**Conformers (computed, isolated molecules, atoms numbered as in the SMILES, hydrogens last, from a machine-learned potential, ±0.004 eV)**

**C=CC/C(=C/SC)C1CC1**

conformer: shape | ΔE (eV)
- 1: C1-C2-C3-C4 -113°; C2-C3-C4-C5 -113°; C4-C5-S6-C7 -179°; C3-C4-C8-C9 60° | 0.000
- 2: C1-C2-C3-C4 15°; C2-C3-C4-C5 -104°; C4-C5-S6-C7 177°; C3-C4-C8-C9 58° | 0.019
- 3: C1-C2-C3-C4 122°; C2-C3-C4-C5 -118°; C4-C5-S6-C7 -175°; C3-C4-C8-C9 55° | 0.023
- 4: C1-C2-C3-C4 122°; C2-C3-C4-C5 -119°; C4-C5-S6-C7 -178°; C3-C4-C8-C9 51° | 0.023

**C=CC/C(=C\SC)C1CC1**

- 1: C1-C2-C3-C4 -115°; C2-C3-C4-C5 -95°; C4-C5-S6-C7 -156°; C3-C4-C8-C9 84° | 0.000
- 2: C1-C2-C3-C4 -10°; C2-C3-C4-C5 93°; C4-C5-S6-C7 151°; C3-C4-C8-C9 -155° | 0.008
- 3: C1-C2-C3-C4 117°; C2-C3-C4-C5 93°; C4-C5-S6-C7 153°; C3-C4-C8-C9 157° | 0.015
- 4: C1-C2-C3-C4 117°; C2-C3-C4-C5 -91°; C4-C5-S6-C7 -154°; C3-C4-C8-C9 -160° | 0.023
- 5: C1-C2-C3-C4 115°; C2-C3-C4-C5 -91°; C4-C5-S6-C7 -154°; C3-C4-C8-C9 81° | 0.029

**C=CC/C(=C/[SiH3])C1CC1**

- 1: C1-C2-C3-C4 116°; C2-C3-C4-C5 114°; C3-C4-C7-C8 -67° | 0.000
- 2: C1-C2-C3-C4 119°; C2-C3-C4-C5 -124°; C3-C4-C7-C8 132° | 0.026
- 3: C1-C2-C3-C4 14°; C2-C3-C4-C5 -105°; C3-C4-C7-C8 139° | 0.026
- 4: C1-C2-C3-C4 123°; C2-C3-C4-C5 94°; C3-C4-C7-C8 71° | 0.043
- 5: C1-C2-C3-C4 -116°; C2-C3-C4-C5 116°; C3-C4-C7-C8 151° | 0.054

**C=CC/C(=C\[SiH3])C1CC1**

- 1: C1-C2-C3-C4 116°; C2-C3-C4-C5 105°; C3-C4-C7-C8 -163° | 0.000
- 2: C1-C2-C3-C4 9°; C2-C3-C4-C5 -107°; C3-C4-C7-C8 -146° | 0.012
- 3: C1-C2-C3-C4 11°; C2-C3-C4-C5 -101°; C3-C4-C7-C8 167° | 0.016
- 4: C1-C2-C3-C4 -119°; C2-C3-C4-C5 87°; C3-C4-C7-C8 162° | 0.031
- 5: C1-C2-C3-C4 -118°; C2-C3-C4-C5 109°; C3-C4-C7-C8 -85° | 0.038

**C=CC/C(=C/c1ccc(Cl)cc1)C1CC1**

- 1: C1-C2-C3-C4 116°; C2-C3-C4-C5 114°; C4-C5-C6-C7 37°; C3-C4-C13-C14 -135° | 0.000
- 2: C1-C2-C3-C4 -16°; C2-C3-C4-C5 105°; C4-C5-C6-C7 -146°; C3-C4-C13-C14 -137° | 0.027
- 3: C1-C2-C3-C4 116°; C2-C3-C4-C5 -121°; C4-C5-C6-C7 145°; C3-C4-C13-C14 62° | 0.029
- 4: C1-C2-C3-C4 116°; C2-C3-C4-C5 -12°; C4-C5-C6-C7 -144°; C3-C4-C13-C14 -137° | 0.031
- 5: C1-C2-C3-C4 124°; C2-C3-C4-C5 102°; C4-C5-C6-C7 145°; C3-C4-C13-C14 139° | 0.057

**C=CC/C(=C\c1ccc(OC)cc1)C1CC1**

- 1: C1-C2-C3-C4 -11°; C2-C3-C4-C5 101°; C4-C5-C6-C7 -38°; C8-C9-O10-C11 1°; C3-C4-C14-C15 -82° | 0.000
- 2: C1-C2-C3-C4 -11°; C2-C3-C4-C5 102°; C4-C5-C6-C7 144°; C8-C9-O10-C11 0°; C3-C4-C14-C15 -84° | 0.004
- 3: C1-C2-C3-C4 -119°; C2-C3-C4-C5 -120°; C4-C5-C6-C7 -48°; C8-C9-O10-C11 180°; C3-C4-C14-C15 84° | 0.054
- 4: C1-C2-C3-C4 121°; C2-C3-C4-C5 131°; C4-C5-C6-C7 -136°; C8-C9-O10-C11 0°; C3-C4-C14-C15 167° | 0.082
- 5: C1-C2-C3-C4 -115°; C2-C3-C4-C5 -93°; C4-C5-C6-C7 -82°; C8-C9-O10-C11 179°; C3-C4-C14-C15 -156° | 0.110